Calculated heats of reaction (isolated molecules, 298.15 K, from a machine-learned potential, ±0.016 eV):

| reaction | type | heat of reaction (eV) | ΔG (eV) | log10 K |
| --- | --- | --- | --- | --- |
| [C-]#[N+]C (methyl isocyanide) = CC#N (acetonitrile) | rearrangement of the isocyanide to the nitrile | -1.076 | -1.066 | 18.0 |
| [C-]#[N+]C (methyl isocyanide) + ClCl (chlorine) = [C-]#[N+]CCl + Cl (hydrogen chloride) | chlorination of a saturated carbon | -0.987 | -1.008 | 17.0 |